**Calculated bond dissociation enthalpy by substituent (gas phase, 298.15 K, machine-learned potential, ±2 kJ/mol)**

| substituent | molecule | product | bond dissociation enthalpy (kJ/mol) |
| --- | --- | --- | --- |
| methoxy | COc1nc2ccc(CO)cc2[nH]1 | COc1nc2[c]cc(CO)cc2[nH]1 + [H] | 478 |
| cyclopropyl | OCc1ccc2nc(C3CC3)[nH]c2c1 | OCc1c[c]c2nc(C3CC3)[nH]c2c1 + [H] | 479 |
| benzyl | OCc1ccc2nc(Cc3ccccc3)[nH]c2c1 | OCc1c[c]c2nc(Cc3ccccc3)[nH]c2c1 + [H] | 479 |
| phenyl | OCc1ccc2nc(-c3ccccc3)[nH]c2c1 | OCc1c[c]c2nc(-c3ccccc3)[nH]c2c1 + [H] | 479 |
| H | OCc1ccc2nc[nH]c2c1 | OCc1c[c]c2nc[nH]c2c1 + [H] | 479 |
| carbamoyl | NC(=O)c1nc2ccc(CO)cc2[nH]1 | NC(=O)c1nc2[c]cc(CO)cc2[nH]1 + [H] | 479 |
| trifluoromethyl | OCc1ccc2nc(C(F)(F)F)[nH]c2c1 | OCc1c[c]c2nc(C(F)(F)F)[nH]c2c1 + [H] | 481 |
| cyano | N#Cc1nc2ccc(CO)cc2[nH]1 | N#Cc1nc2[c]cc(CO)cc2[nH]1 + [H] | 481 |